Relaxed molecules, calculated positions (Å). Atoms in the order of the SMILES, hydrogens last

## O=C1OC[C@@H]([C@H]2CO2)[C@@H]1c1ccncc1

atom	x (Å)	y (Å)	z (Å)
O1	-2.670	1.656	-0.590
C2	-1.478	1.609	-0.619
O3	-0.733	2.443	-1.387
C4	0.666	2.155	-1.230
C5	0.724	0.725	-0.708
C6	1.960	0.359	0.060
C7	3.209	1.113	-0.029
O8	2.339	1.264	1.099
C9	-0.549	0.678	0.148
C10	-1.087	-0.694	0.411
C11	-0.791	-1.351	1.601
C12	-1.249	-2.650	1.789
N13	-1.968	-3.320	0.888
C14	-2.253	-2.679	-0.249
C15	-1.841	-1.384	-0.534
H16	1.136	2.287	-2.200
H17	1.090	2.855	-0.510
H18	0.610	0.027	-1.541
H19	2.021	-0.685	0.351
H20	4.147	0.618	0.180
H21	3.266	1.979	-0.676
H22	-0.331	1.177	1.098
H23	-0.215	-0.859	2.374
H24	-1.029	-3.175	2.710
H25	-2.846	-3.229	-0.968
H26	-2.128	-0.921	-1.468

## OCC(=S)Cc1ccccc1

atom	x (Å)	y (Å)	z (Å)
O1	-0.328	-1.090	-2.339
C2	-0.245	0.313	-2.477
C3	0.967	0.936	-1.812
S4	1.507	2.388	-2.294
C5	1.572	0.176	-0.664
C6	0.562	-0.034	0.445
C7	0.227	-1.316	0.881
C8	-0.708	-1.499	1.896
C9	-1.316	-0.400	2.488
C10	-0.985	0.883	2.062
C11	-0.055	1.064	1.046
H12	-0.650	-1.290	-1.457
H13	-0.212	0.533	-3.539
H14	-1.132	0.806	-2.067
H15	2.436	0.727	-0.298
H16	1.904	-0.795	-1.033
H17	0.708	-2.173	0.427
H18	-0.956	-2.499	2.224
H19	-2.043	-0.540	3.275
H20	-1.453	1.744	2.521
H21	0.200	2.063	0.715

## S[C@@H]1C[C@@H]1/C=C/c1ccncc1

atom	x (Å)	y (Å)	z (Å)
S1	3.194	0.542	2.014
C2	1.904	1.740	2.266
C3	0.752	1.335	3.135
C4	0.520	1.567	1.662
C5	0.219	0.438	0.773
C6	-0.574	0.544	-0.301
C7	-0.904	-0.536	-1.233
C8	-0.447	-1.850	-1.096
C9	-0.809	-2.798	-2.040
N10	-1.584	-2.545	-3.102
C11	-2.019	-1.291	-3.229
C12	-1.713	-0.271	-2.338
H13	3.441	0.823	0.727
H14	2.246	2.760	2.362
H15	0.731	0.307	3.470
H16	0.366	2.058	3.835
H17	0.037	2.499	1.398
H18	0.685	-0.508	1.021
H19	-1.019	1.508	-0.527
H20	0.183	-2.143	-0.268
H21	-0.461	-3.817	-1.942
H22	-2.647	-1.091	-4.088
H23	-2.100	0.726	-2.505